**Tautomers, calculated (gas phase, 298.15 K, ±0.4 to 1 kcal/mol)**

tautomer A: tautomer B | ΔH (A to B) (kcal/mol) | ΔG (A to B) (kcal/mol) | B at equilibrium (%)
CC(C)=C1NC=C(F)S1: CC(C)c1ncc(F)s1 | -21.1 | -19.8 | >99
CC(C)c1nccc(C(=O)N=c2[nH]ccc3c(C#N)cccc23)n1: CC(C)c1nccc(C(=O)Nc2nccc3c(C#N)cccc23)n1 | -4.1 | -4.2 | >99
C=C(C)C1=NC(=C(O)Nc2nccc3c(C#N)cccc23)C=CN1: CC(C)c1nccc(C(=O)Nc2nccc3c(C#N)cccc23)n1 | -30.7 | -30.4 | >99
CC(C)=C1N=CC=C(C(O)=Nc2nccc3c(C#N)cccc23)N1: CC(C)c1nccc(C(=O)Nc2nccc3c(C#N)cccc23)n1 | -24.0 | -23.2 | >99
C=C(C)C1=NC=CC(=C(O)N=c2[nH]ccc3c(C#N)cccc23)N1: CC(C)c1nccc(C(=O)Nc2nccc3c(C#N)cccc23)n1 | -39.3 | -38.7 | >99
CC(C)=C1NC=CC(C(O)F)=C1S(=O)(=O)CN: CC(C)c1nccc(C(O)F)c1S(=O)(=O)CN | -25.3 | -23.7 | >99
CC(C)c1ncn(C(O)C(O)=C(Br)c2ccc3scnc3c2)n1: CC(C)c1ncn(C(=O)C(O)C(Br)c2ccc3scnc3c2)n1 | -14.9 | -14.0 | >99
CC(C)c1ncn(C(O)=C(O)C(Br)c2ccc3scnc3c2)n1: CC(C)c1ncn(C(=O)C(O)C(Br)c2ccc3scnc3c2)n1 | -14.8 | -14.1 | >99
CC(C)c1ncn(C(O)C(=O)C(Br)c2ccc3scnc3c2)n1: CC(C)c1ncn(C(=O)C(O)C(Br)c2ccc3scnc3c2)n1 | -8.4 | -7.3 | >99
CC(C)c1nc[nH]n1: CC(C)c1ncn[nH]1 | -0.2 | -0.2 | 59
CC(C)=C1NC=NN1: CC(C)c1ncn[nH]1 | -29.1 | -27.7 | >99
CC(C)c1nnc[nH]1: CC(C)c1ncn[nH]1 | -6.2 | -6.1 | >99
CC(C)=C1N=CNN1: CC(C)c1ncn[nH]1 | -33.0 | -32.7 | >99
CC(C)=C1NC=NN=C1C(F)F: CC(C)c1ncnnc1C(F)F | -16.4 | -16.1 | >99
CC(C)=C1N=CNN=C1C(F)F: CC(C)c1ncnnc1C(F)F | -9.6 | -9.5 | >99
CC(C)=C1N=CNO1: CC(C)c1ncno1 | -30.4 | -29.9 | >99
CC(C)=C1NC=NO1: CC(C)c1ncno1 | -25.0 | -24.1 | >99
CC(C)=C1NC=NS1: CC(C)c1ncns1 | -19.9 | -17.9 | >99
CC(C)=C1N=CNS1: CC(C)c1ncns1 | -24.4 | -23.3 | >99
CC(C)c1nnn[nH]1: CC(C)c1nn[nH]n1 | -1.5 | -1.4 | 92
CC(C)c1nnc(CC(O)=NC#COCC=NO)n1C(C)C: CC(C)c1nnc(CC(=O)NC#COCC=NO)n1C(C)C | -11.6 | -11.7 | >99
CC(C)c1nnc(C=C(O)NC#COCC=NO)n1C(C)C: CC(C)c1nnc(CC(=O)NC#COCC=NO)n1C(C)C | -17.4 | -17.0 | >99
CC(C)C1=NNC(=CC(O)=NC#COCC=NO)N1C(C)C: CC(C)c1nnc(CC(=O)NC#COCC=NO)n1C(C)C | -14.1 | -13.7 | >99
CC(C)c1nnc(CC(=O)NC#COCCN=O)n1C(C)C: CC(C)c1nnc(CC(=O)NC#COCC=NO)n1C(C)C | -16.3 | -15.8 | >99
CC(C)=C1N=CNN1: CC(C)c1nnc[nH]1 | -26.9 | -26.6 | >99
CC(C)c1ncn[nH]1: CC(C)c1nnc[nH]1 | 6.2 | 6.1 | <1
CC(C)=C1NC=NN1: CC(C)c1nnc[nH]1 | -23.0 | -21.6 | >99
CC(C)c1nc[nH]n1: CC(C)c1nnc[nH]1 | 6.0 | 5.8 | <1
CC(C)c1nnncc1CC1CN=C2NN=CN=C2C(Cl)C1: CC(C)c1nnncc1CC1CNc2nncnc2C(Cl)C1 | -11.4 | -11.1 | >99